Calculated reaction thermochemistry (gas phase, 298.15 K, machine-learned potential, ±2 kJ/mol)

reaction: type | heat of reaction (kJ/mol)
Sc1nc(-c2ccccc2)c[nH]1 + ClCl -> Sc1nc(-c2ccccc2)c(Cl)[nH]1 + Cl: chlorination of the aromatic ring | -106
Sc1nc(-c2ccccc2)c[nH]1 + O[N+](=O)[O-] -> O=[N+]([O-])c1ccc(-c2c[nH]c(S)n2)cc1 + O: nitration of the aromatic ring with nitric acid | -132
C=CCC1C=CC1 + Br -> C=CCC1CCC1Br: addition of hydrogen bromide to the C=C bond | -97
C=CCC1C=CC1 + C -> C=C + CCC1C=CC1: exchange of groups with methane | 22
C=CCC(=O)ON=C + Cl -> C=NOC(=O)CCCCl: addition of hydrogen chloride to the C=C bond | -70
C=CCC(=O)ON=C + C -> C=C + C=NOC(=O)CC: exchange of groups with methane | 16
CC(CO)OP(=O)(O)O + C -> CC + O=P(O)(O)OCCO: exchange of groups with methane | 28
CC(CO)OP(=O)(O)O + ClCl -> O=P(O)(O)OC(CO)CCl + Cl: chlorination of a saturated carbon | -108
CCOC1CCN1 + C -> CC + COC1CCN1: exchange of groups with methane | 24
CCOC1CCN1 + ClCl -> CCOC1CC(Cl)N1 + Cl: chlorination of a saturated carbon | -145
CC1CCCC1C=[N+]=[N-] + ClCl -> CC1CCCC1(Cl)C=[N+]=[N-] + Cl: chlorination of a saturated carbon | -139
CC1CCCC1C=[N+]=[N-] + O -> CC1CCCC1CO + N#N: exchange of diazo nitrogen for water | -235